Calculated reaction enthalpies from bond strengths (gas phase, 298.15 K, bond dissociation enthalpies in kJ/mol, ±2 kJ/mol)

CC(C=O)CO + [H][H] (hydrogen) → CC(C)C=O + O (water): ΔH -86 kJ/mol
  broken: C-O in CC(C=O)CO 401, H-H in [H][H] (hydrogen) 435
  formed: C-H in CC(C)C=O 426, O-H in O (water) 496

CC(CO)C(F)(F)F + F (hydrogen fluoride) → FF (fluorine) + CC(CO)C(F)F: ΔH 518 kJ/mol
  broken: F-C in CC(CO)C(F)(F)F 534, F-H in F (hydrogen fluoride) 570
  formed: F-F in FF (fluorine) 160, C-H in CC(CO)C(F)F 426

CC(CO)C(F)F + F (hydrogen fluoride) → OCF + CCC(F)F: ΔH 24 kJ/mol
  broken: C-C in CC(CO)C(F)F 365, F-H in F (hydrogen fluoride) 570
  formed: C-F in OCF 488, C-H in CCC(F)F 423

CC(CO)CC(=O)O + F (hydrogen fluoride) → OCF + CCCC(=O)O: ΔH 29 kJ/mol
  broken: C-C in CC(CO)CC(=O)O 362, F-H in F (hydrogen fluoride) 570
  formed: C-F in OCF 488, C-H in CCCC(=O)O 415

CC(CO)OC(F)(F)F + Br (hydrogen bromide) → OCC(CBr)OC(F)(F)F + [H][H] (hydrogen): ΔH 65 kJ/mol
  broken: C-H in CC(CO)OC(F)(F)F 432, Br-H in Br (hydrogen bromide) 365
  formed: C-Br in OCC(CBr)OC(F)(F)F 297, H-H in [H][H] (hydrogen) 435

CC(CO)P(C)C + N (ammonia) → CN (methylamine) + CPC(C)CO: ΔH 71 kJ/mol
  broken: C-P in CC(CO)P(C)C 313, N-H in N (ammonia) 449
  formed: C-N in CN (methylamine) 352, P-H in CPC(C)CO 339